Geometry of N[C@@H]1CCC[C@@H](O)C1, C6H13NO, computed (isolated molecules, Å, at the energy minimum):

21
N[C@@H]1CCC[C@@H](O)C1 C6H13NO
N 1.1818 -1.5716 -1.6832
C 0.8123 -0.5264 -0.7277
C 0.5961 -1.1487 0.6434
C 0.1251 -0.1048 1.6500
C -1.1543 0.5696 1.1669
C -0.9861 1.1724 -0.2227
O -0.0404 2.2431 -0.2145
C -0.4693 0.1395 -1.2077
H 1.3473 -1.1650 -2.5955
H 2.0513 -2.0075 -1.4015
H 1.5825 0.2480 -0.6327
H 1.5212 -1.6187 0.9860
H -0.1502 -1.9424 0.5438
H 0.9027 0.6501 1.7820
H -0.0430 -0.5665 2.6234
H -1.4707 1.3488 1.8653
H -1.9641 -0.1643 1.1241
H -1.9524 1.5473 -0.5751
H -0.3549 2.9133 0.3952
H -0.3076 0.6195 -2.1750
H -1.2271 -0.6357 -1.3445

Rotational constants (GHz): 2.983, 1.771, 1.344